Proton affinities, computed (gas phase, 298.15 K, ±0.019 eV)

CC(Br)C=O:

ion formed	atom	proton affinity (eV)
CC(Br)C=[OH+]	O	8.014

CC(N)(C#N)C(=O)O:

ion formed	atom	proton affinity (eV)
CC([NH3+])(C#N)C(=O)O	N	8.801
CC(N)(C#[NH+])C(=O)O	N	8.213

CC(C)NC(=S)NBr:

ion formed	atom	proton affinity (eV)
CC(C)NC(=[SH+])NBr	S	9.336

CC1CC(N)OC1=O:

ion formed	atom	proton affinity (eV)
CC1CC([NH3+])OC1=O	N	8.875

N=C(O)CCO:

ion formed	atom	proton affinity (eV)
[NH2+]=C(O)CCO	N	9.949
N=C(O)CC[OH2+]	O	8.391

CNC1CCCCC1S:

ion formed	atom	proton affinity (eV)
C[NH2+]C1CCCCC1S	N	9.995

NC(=O)CC#CC1CO1:

ion formed	atom	proton affinity (eV)
NC(=[OH+])CC#CC1CO1	O	9.041
NC(=O)CC#CC1C[OH+]1	O	8.953

OCSSCF:

ion formed	atom	proton affinity (eV)
[OH2+]CSSCF	O	8.187
OC[SH+]SCF	S	7.979
OCS[SH+]CF	S	7.949

CCC(O)OC:

ion formed	atom	proton affinity (eV)
CCC(O)[OH+]C	O	8.459

NCC=CC(F)C=O:

ion formed	atom	proton affinity (eV)
[NH3+]CC=CC(F)C=O	N	9.680

CSC=N:

ion formed	atom	proton affinity (eV)
CSC=[NH2+]	N	9.577
C[SH+]C=N	S	8.213

CC(N)(O)[SiH3]:

ion formed	atom	proton affinity (eV)
CC([NH3+])(O)[SiH3]	N	9.335